One bond to hydrogen stretched or pressed: computed positions (Å) and forces (eV/Å, ±0.009); atoms in the order of the SMILES, hydrogens last

molecule                bond     relaxed length (Å)  length (Å)  force on H, away from its neighbour (eV/Å)  energy above the relaxed shape (eV)
CP(C)CC(=O)O/N=C\B(O)O  C1–H14   1.089               1.306       -3.974                                      0.529
C=COCC(=C)c1ccc(F)cc1   C12–H23  1.080               0.994       3.928                                       0.156
CC(=O)NC(=O)CCC(N)=O    N10–H21  1.004               1.304       -5.848                                      1.190
C=C(C)/C=C/C(=O)CN      C4–H15   1.085               0.955       6.541                                       0.373
Nc1ccc(CSCc2cccs2)cc1   C3–H18   1.083               0.953       6.634                                       0.380
C=C(C)CC#CCN            C3–H12   1.091               1.310       -3.871                                      0.519

## CP(C)CC(=O)O/N=C\B(O)O

23
positions, forces
C -1.882 2.288 1.386 -3.030 -1.602 0.016
P -0.677 1.253 0.474 -0.129 -0.103 -0.016
C 0.876 2.147 0.860 -0.032 0.049 0.029
C -0.520 -0.134 1.694 0.037 0.015 0.018
C 0.612 -1.048 1.319 -0.008 0.012 -0.001
O 1.561 -1.321 1.988 -0.001 0.000 -0.005
O 0.399 -1.485 0.036 0.007 -0.013 -0.007
N 1.378 -2.419 -0.411 0.000 -0.005 -0.026
C 1.279 -2.563 -1.679 0.007 0.001 0.034
B 0.328 -1.858 -2.735 0.000 -0.010 -0.012
O 0.373 -2.429 -3.968 -0.006 0.007 -0.004
O -0.454 -0.778 -2.530 -0.009 0.007 0.003
H -1.560 2.479 2.411 -0.169 -0.090 0.032
H -3.046 1.695 1.405 3.533 1.820 -0.048
H -1.998 3.240 0.869 -0.183 -0.071 -0.007
H 0.886 3.093 0.319 0.009 -0.007 0.004
H 0.977 2.343 1.928 0.010 0.004 0.004
H 1.731 1.560 0.526 -0.010 -0.010 -0.001
H -0.339 0.232 2.704 -0.011 -0.003 -0.011
H -1.454 -0.697 1.671 -0.017 -0.001 -0.006
H 1.990 -3.299 -2.042 -0.004 0.006 0.001
H -0.203 -1.976 -4.589 0.007 -0.005 0.009
H -0.452 -0.423 -1.634 0.000 -0.003 -0.005

## C=COCC(=C)c1ccc(F)cc1

24
positions, forces
C 3.510 -1.288 -1.296 -0.001 0.021 -0.004
C 2.872 -0.117 -1.239 0.009 0.002 -0.008
O 1.858 0.235 -0.417 0.004 0.011 -0.013
C 1.410 -0.775 0.473 -0.001 -0.012 0.007
C 0.233 -0.255 1.241 -0.003 -0.004 0.036
C 0.246 -0.310 2.578 0.001 0.000 -0.028
C -0.927 0.248 0.474 0.012 -0.008 -0.001
C -1.788 1.202 1.024 -0.006 -0.022 -0.020
C -2.903 1.652 0.331 -0.042 0.032 0.010
C -3.147 1.142 -0.931 0.090 -0.011 0.087
F -4.223 1.572 -1.610 -0.016 0.006 -0.017
C -2.309 0.216 -1.523 0.703 1.306 3.468
C -1.196 -0.220 -0.816 0.007 0.035 0.073
H 3.283 -2.123 -0.655 -0.003 -0.012 0.007
H 4.301 -1.402 -2.019 0.000 -0.003 0.002
H 3.130 0.707 -1.890 -0.003 -0.004 0.004
H 1.137 -1.665 -0.104 -0.002 -0.004 -0.001
H 2.214 -1.054 1.157 0.002 0.001 0.004
H 1.119 -0.661 3.109 -0.001 0.002 -0.001
H -0.614 -0.026 3.167 0.002 0.001 0.004
H -1.574 1.614 1.999 0.004 0.007 0.006
H -3.570 2.392 0.748 0.012 -0.008 0.001
H -2.509 -0.119 -2.437 -0.771 -1.336 -3.613
H -0.535 -0.936 -1.282 0.001 -0.002 -0.003

## CC(=O)NC(=O)CCC(N)=O

21
positions, forces
C 2.948 0.233 -1.590 -0.008 -0.001 -0.007
C 1.534 0.694 -1.775 0.021 -0.010 -0.003
O 1.229 1.628 -2.482 -0.008 -0.002 0.004
N 0.513 0.008 -1.108 -0.021 0.016 -0.013
C 0.610 -1.029 -0.205 0.032 -0.015 0.002
O 1.655 -1.528 0.157 -0.022 0.013 -0.004
C -0.725 -1.501 0.340 -0.001 0.015 -0.041
C -1.267 -0.584 1.433 0.023 -0.005 0.120
C -1.952 0.654 0.882 -0.253 0.453 -0.142
N -2.356 1.548 1.813 -2.464 4.347 -1.682
O -2.150 0.827 -0.308 0.038 -0.086 -0.124
H 3.047 -0.815 -1.866 0.002 0.009 0.006
H 3.581 0.859 -2.211 -0.004 -0.002 -0.002
H 3.238 0.304 -0.545 0.004 -0.002 0.005
H -0.416 0.384 -1.268 0.005 -0.003 0.018
H -0.544 -2.489 0.753 -0.001 -0.001 0.015
H -1.459 -1.574 -0.461 -0.002 0.001 0.001
H -0.472 -0.286 2.119 0.001 -0.009 0.003
H -2.005 -1.124 2.027 -0.014 -0.018 0.005
H -2.184 1.410 2.790 -0.074 0.171 0.119
H -2.965 2.630 1.413 2.747 -4.869 1.719

## C=C(C)/C=C/C(=O)CN

20
positions, forces
C 3.185 0.901 -0.783 0.005 -0.029 0.028
C 2.210 0.270 -0.109 -0.007 -0.057 0.087
C 2.501 -0.641 1.045 0.032 -0.014 -0.025
C 0.826 0.481 -0.511 1.009 -3.865 4.832
C -0.246 -0.081 0.069 0.007 -0.120 0.155
C -1.616 0.206 -0.418 0.036 0.012 -0.005
O -1.838 0.951 -1.352 0.012 -0.007 0.004
C -2.742 -0.490 0.327 -0.017 0.001 -0.018
N -4.080 -0.215 -0.146 0.001 -0.008 0.016
H 4.225 0.774 -0.517 -0.025 0.006 -0.012
H 2.954 1.554 -1.612 -0.001 0.020 -0.021
H 2.127 -1.647 0.850 0.003 0.013 0.003
H 3.571 -0.702 1.226 -0.003 -0.003 0.005
H 2.017 -0.285 1.954 -0.009 0.006 0.011
H 0.668 1.069 -1.247 -1.021 4.034 -5.047
H -0.145 -0.758 0.909 -0.020 0.007 -0.014
H -2.661 -0.213 1.381 0.003 0.001 0.017
H -2.551 -1.566 0.290 0.001 -0.003 0.002
H -4.146 -0.475 -1.122 -0.001 -0.008 -0.021
H -4.237 0.784 -0.133 -0.003 0.015 0.005

## Nc1ccc(CSCc2cccs2)cc1

28
positions, forces
N 0.092 -3.221 -2.947 0.008 0.014 -0.017
C -0.375 -2.121 -2.222 -0.134 0.057 0.103
C 0.389 -0.961 -2.113 -5.598 -0.428 3.057
C -0.056 0.105 -1.338 -0.133 -0.055 0.041
C -1.269 0.047 -0.657 0.037 0.046 0.011
C -1.733 1.209 0.174 0.003 0.007 -0.023
S -2.049 0.794 1.910 -0.004 -0.014 0.009
C -0.425 0.125 2.348 0.003 -0.013 0.005
C 0.701 1.088 2.171 0.014 0.002 -0.020
C 1.880 0.869 1.512 -0.005 0.019 0.019
C 2.751 1.994 1.542 -0.014 0.004 0.005
C 2.208 3.049 2.217 -0.010 -0.019 0.003
S 0.643 2.684 2.813 0.005 0.014 -0.003
C -2.025 -1.121 -0.765 -0.017 -0.001 0.007
C -1.590 -2.188 -1.533 -0.007 -0.077 -0.035
H -0.637 -3.829 -3.283 0.015 0.008 0.003
H 0.732 -2.982 -3.686 -0.006 -0.021 0.000
H 1.223 -0.901 -2.570 5.810 0.429 -3.174
H 0.554 0.995 -1.260 0.017 0.009 -0.002
H -2.687 1.598 -0.185 0.002 0.006 0.009
H -1.004 2.018 0.132 -0.011 -0.006 0.002
H -0.227 -0.763 1.747 -0.001 0.001 0.006
H -0.526 -0.185 3.388 -0.004 0.003 0.001
H 2.106 -0.066 1.023 0.002 -0.011 -0.007
H 3.726 2.020 1.081 0.011 0.000 -0.004
H 2.637 4.021 2.389 0.005 0.003 0.000
H -2.962 -1.197 -0.226 0.004 0.001 -0.006
H -2.192 -3.087 -1.600 0.008 0.023 0.008

## C=C(C)CC#CCN

19
positions, forces
C -1.489 0.674 0.845 -0.074 0.011 0.043
C -1.543 -0.628 0.572 0.031 -0.252 0.113
C -2.727 -1.481 0.918 0.974 -2.367 1.949
C -0.422 -1.376 -0.111 0.025 -0.016 -0.018
C 0.741 -0.567 -0.466 -0.010 0.004 -0.006
C 1.700 0.104 -0.760 0.000 0.004 0.005
C 2.841 0.967 -1.098 0.006 0.003 -0.009
N 2.692 2.371 -0.712 0.003 -0.015 0.027
H -2.315 1.169 1.337 0.011 -0.001 0.011
H -0.623 1.264 0.585 0.005 0.007 -0.027
H -3.153 -1.932 0.020 0.070 -0.173 0.133
H -2.376 -2.463 1.711 -1.053 2.890 -2.350
H -3.501 -0.899 1.412 0.038 -0.126 0.141
H -0.106 -2.198 0.538 -0.020 0.019 -0.003
H -0.819 -1.850 -1.013 0.000 0.002 0.014
H 3.741 0.579 -0.622 -0.002 0.002 -0.004
H 3.016 0.927 -2.172 0.000 0.000 0.005
H 2.549 2.429 0.288 -0.002 0.004 -0.019
H 1.856 2.748 -1.138 -0.002 0.004 -0.004